# Heats of reaction, calculated (gas phase, 298.15 K, from a machine-learned potential, ±0.8 kcal/mol)

{"reaction": "O=C(O)C1CCN(Br)C(=O)C1 + CO (methanol) -> COC(=O)C1CCN(Br)C(=O)C1 + O (water)", "type": "esterification with methanol", "heat_of_reaction_kcal_per_mol": -5.2}
{"reaction": "O=C(O)C1CCN(Br)C(=O)C1 + ClCl (chlorine) -> O=C(O)C1CC(=O)N(Br)C(Cl)C1 + Cl (hydrogen chloride)", "type": "chlorination of a saturated carbon", "heat_of_reaction_kcal_per_mol": -31.4}
{"reaction": "O=C(O)C1CCN(Br)C(=O)C1 -> O=C1CCCCN1Br + O=C=O (carbon dioxide)", "type": "loss of carbon dioxide", "heat_of_reaction_kcal_per_mol": -6.8}
{"reaction": "O=C(O)C1CCN(Br)C(=O)C1 + C (methane) -> CC1CCN(Br)C(=O)C1 + O=CO (formic acid)", "type": "exchange of groups with methane", "heat_of_reaction_kcal_per_mol": 7.3}
{"reaction": "O=C(O)C1CCN(C(F)(F)F)C(=O)C1 -> O=C1CCCCN1C(F)(F)F + O=C=O (carbon dioxide)", "type": "loss of carbon dioxide", "heat_of_reaction_kcal_per_mol": -6.8}
{"reaction": "O=C(O)C1CCN(C(F)(F)F)C(=O)C1 + C (methane) -> CC1CCN(C(F)(F)F)C(=O)C1 + O=CO (formic acid)", "type": "exchange of groups with methane", "heat_of_reaction_kcal_per_mol": 7.2}
{"reaction": "O=C(O)C1CCN(C(F)(F)F)C(=O)C1 + CN (methylamine) -> CNC(=O)C1CCN(C(F)(F)F)C(=O)C1 + O (water)", "type": "condensation of the acid with methylamine", "heat_of_reaction_kcal_per_mol": -7.3}
{"reaction": "O=C(O)C1CCN(C(F)(F)F)C(=O)C1 + CO (methanol) -> COC(=O)C1CCN(C(F)(F)F)C(=O)C1 + O (water)", "type": "esterification with methanol", "heat_of_reaction_kcal_per_mol": -5.3}
{"reaction": "O=C(O)C1CCN(Cc2ccccc2)C(=O)C1 -> O=C1CCCCN1Cc1ccccc1 + O=C=O (carbon dioxide)", "type": "loss of carbon dioxide", "heat_of_reaction_kcal_per_mol": -5.9}
{"reaction": "O=C(O)C1CCN(Cc2ccccc2)C(=O)C1 + ClCl (chlorine) -> O=C(O)C1CC(=O)N(Cc2ccccc2)C(Cl)C1 + Cl (hydrogen chloride)", "type": "chlorination of a saturated carbon", "heat_of_reaction_kcal_per_mol": -32.9}
{"reaction": "O=C(O)C1CCN(Cc2ccccc2)C(=O)C1 + ClCl (chlorine) -> O=C1CC(Cl)(C(=O)O)CCN1Cc1ccccc1 + Cl (hydrogen chloride)", "type": "chlorination of a saturated carbon", "heat_of_reaction_kcal_per_mol": -27.9}
{"reaction": "O=C(O)C1CCN(Cc2ccccc2)C(=O)C1 + ClCl (chlorine) -> O=C(O)C1CCN(Cc2cccc(Cl)c2)C(=O)C1 + Cl (hydrogen chloride)", "type": "chlorination of the aromatic ring", "heat_of_reaction_kcal_per_mol": -29.2}
{"reaction": "O=C(O)C1CCN(F)C(=O)C1 + ClCl (chlorine) -> O=C(O)C1CC(=O)N(F)C(Cl)C1 + Cl (hydrogen chloride)", "type": "chlorination of a saturated carbon", "heat_of_reaction_kcal_per_mol": -30.4}
{"reaction": "O=C(O)C1CCN(F)C(=O)C1 + CN (methylamine) -> CNC(=O)C1CCN(F)C(=O)C1 + O (water)", "type": "condensation of the acid with methylamine", "heat_of_reaction_kcal_per_mol": -7.9}
{"reaction": "O=C(O)C1CCN(F)C(=O)C1 -> O=C1CCCCN1F + O=C=O (carbon dioxide)", "type": "loss of carbon dioxide", "heat_of_reaction_kcal_per_mol": -7.0}
{"reaction": "O=C(O)C1CCN(F)C(=O)C1 + CO (methanol) -> COC(=O)C1CCN(F)C(=O)C1 + O (water)", "type": "esterification with methanol", "heat_of_reaction_kcal_per_mol": -5.3}
{"reaction": "O=C(O)C1CCN(O)C(=O)C1 + CN (methylamine) -> CNC(=O)C1CCN(O)C(=O)C1 + O (water)", "type": "condensation of the acid with methylamine", "heat_of_reaction_kcal_per_mol": -7.2}
{"reaction": "O=C(O)C1CCN(O)C(=O)C1 + ClCl (chlorine) -> O=C(O)C1CC(=O)N(O)CC1Cl + Cl (hydrogen chloride)", "type": "chlorination of a saturated carbon", "heat_of_reaction_kcal_per_mol": -28.1}
{"reaction": "O=C(O)C1CCN(O)C(=O)C1 + C (methane) -> CC1CCN(O)C(=O)C1 + O=CO (formic acid)", "type": "exchange of groups with methane", "heat_of_reaction_kcal_per_mol": 7.4}
{"reaction": "O=C(O)C1CCN(O)C(=O)C1 -> O=C1CCCCN1O + O=C=O (carbon dioxide)", "type": "loss of carbon dioxide", "heat_of_reaction_kcal_per_mol": -6.8}
{"reaction": "O=C(O)C1CCN(S)C(=O)C1 -> O=C1CCCCN1S + O=C=O (carbon dioxide)", "type": "loss of carbon dioxide", "heat_of_reaction_kcal_per_mol": -6.6}
{"reaction": "O=C(O)C1CCN(S)C(=O)C1 + CN (methylamine) -> CNC(=O)C1CCN(S)C(=O)C1 + O (water)", "type": "condensation of the acid with methylamine", "heat_of_reaction_kcal_per_mol": -7.3}
{"reaction": "O=C(O)C1CCN(S)C(=O)C1 + ClCl (chlorine) -> O=C(O)C1CC(=O)N(S)CC1Cl + Cl (hydrogen chloride)", "type": "chlorination of a saturated carbon", "heat_of_reaction_kcal_per_mol": -28.4}
{"reaction": "O=C(O)C1CCN(S)C(=O)C1 + ClCl (chlorine) -> O=C(O)C1CC(=O)N(S)C(Cl)C1 + Cl (hydrogen chloride)", "type": "chlorination of a saturated carbon", "heat_of_reaction_kcal_per_mol": -33.0}
{"reaction": "O=C(O)C1CCN([N+](=O)[O-])C(=O)C1 -> O=C1CCCCN1[N+](=O)[O-] + O=C=O (carbon dioxide)", "type": "loss of carbon dioxide", "heat_of_reaction_kcal_per_mol": -7.1}
{"reaction": "O=C(O)C1CCN([N+](=O)[O-])C(=O)C1 + C (methane) -> CC1CCN([N+](=O)[O-])C(=O)C1 + O=CO (formic acid)", "type": "exchange of groups with methane", "heat_of_reaction_kcal_per_mol": 6.9}
{"reaction": "O=C(O)C1CCN([N+](=O)[O-])C(=O)C1 + CO (methanol) -> COC(=O)C1CCN([N+](=O)[O-])C(=O)C1 + O (water)", "type": "esterification with methanol", "heat_of_reaction_kcal_per_mol": -5.3}
{"reaction": "O=C(O)C1CCN([N+](=O)[O-])C(=O)C1 + ClCl (chlorine) -> O=C(O)C1CCN([N+](=O)[O-])C(=O)C1Cl + Cl (hydrogen chloride)", "type": "chlorination of a saturated carbon", "heat_of_reaction_kcal_per_mol": -25.3}
{"reaction": "O=C(O)C1CCN(c2ccccc2)C(=O)C1 -> O=C1CCCCN1c1ccccc1 + O=C=O (carbon dioxide)", "type": "loss of carbon dioxide", "heat_of_reaction_kcal_per_mol": -6.3}
{"reaction": "O=C(O)C1CCN(c2ccccc2)C(=O)C1 + CN (methylamine) -> CNC(=O)C1CCN(c2ccccc2)C(=O)C1 + O (water)", "type": "condensation of the acid with methylamine", "heat_of_reaction_kcal_per_mol": -6.9}
{"reaction": "O=C(O)C1CCN(c2ccccc2)C(=O)C1 + ClCl (chlorine) -> O=C1CC(Cl)(C(=O)O)CCN1c1ccccc1 + Cl (hydrogen chloride)", "type": "chlorination of a saturated carbon", "heat_of_reaction_kcal_per_mol": -27.5}
{"reaction": "O=C(O)C1CCN(c2ccccc2)C(=O)C1 + CO (methanol) -> COC(=O)C1CCN(c2ccccc2)C(=O)C1 + O (water)", "type": "esterification with methanol", "heat_of_reaction_kcal_per_mol": -5.2}
{"reaction": "O=C(O)N1CCC(Cc2ccccc2)CC1=O + ClCl (chlorine) -> O=C(O)N1CCC(C(Cl)c2ccccc2)CC1=O + Cl (hydrogen chloride)", "type": "chlorination of a saturated carbon", "heat_of_reaction_kcal_per_mol": -28.5}
{"reaction": "O=C(O)N1CCC(Cc2ccccc2)CC1=O + O[N+](=O)[O-] (nitric acid) -> O=C(O)N1CCC(Cc2ccccc2[N+](=O)[O-])CC1=O + O (water)", "type": "nitration of the aromatic ring with nitric acid", "heat_of_reaction_kcal_per_mol": -27.8}
{"reaction": "O=C(O)N1CCC(Cc2ccccc2)CC1=O + ClCl (chlorine) -> O=C(O)N1CCC(Cc2cccc(Cl)c2)CC1=O + Cl (hydrogen chloride)", "type": "chlorination of the aromatic ring", "heat_of_reaction_kcal_per_mol": -29.3}
{"reaction": "O=C(O)N1CCC(Cc2ccccc2)CC1=O + CN (methylamine) -> CNC(=O)N1CCC(Cc2ccccc2)CC1=O + O (water)", "type": "condensation of the acid with methylamine", "heat_of_reaction_kcal_per_mol": -6.7}
{"reaction": "O=C(O)N1CCC(S)CC1=O + CO (methanol) -> COC(=O)N1CCC(S)CC1=O + O (water)", "type": "esterification with methanol", "heat_of_reaction_kcal_per_mol": 3.1}
{"reaction": "O=C(O)N1CCC(S)CC1=O + ClCl (chlorine) -> O=C(O)N1CCC(S)C(Cl)C1=O + Cl (hydrogen chloride)", "type": "chlorination of a saturated carbon", "heat_of_reaction_kcal_per_mol": -23.7}
{"reaction": "O=C(O)N1CCC(S)CC1=O + ClCl (chlorine) -> O=C(O)N1C(=O)CC(S)CC1Cl + Cl (hydrogen chloride)", "type": "chlorination of a saturated carbon", "heat_of_reaction_kcal_per_mol": -29.1}
{"reaction": "O=C(O)N1CCC(S)CC1=O + CN (methylamine) -> CNC(=O)N1CCC(S)CC1=O + O (water)", "type": "condensation of the acid with methylamine", "heat_of_reaction_kcal_per_mol": -7.4}
{"reaction": "O=C(O)N1CCC([N+](=O)[O-])CC1=O + CN (methylamine) -> CNC(=O)N1CCC([N+](=O)[O-])CC1=O + O (water)", "type": "condensation of the acid with methylamine", "heat_of_reaction_kcal_per_mol": -7.2}
{"reaction": "O=C(O)N1CCC([N+](=O)[O-])CC1=O + CO (methanol) -> COC(=O)N1CCC([N+](=O)[O-])CC1=O + O (water)", "type": "esterification with methanol", "heat_of_reaction_kcal_per_mol": 3.3}
{"reaction": "O=C(O)N1CCC([N+](=O)[O-])CC1=O + ClCl (chlorine) -> O=C(O)N1C(=O)CC([N+](=O)[O-])CC1Cl + Cl (hydrogen chloride)", "type": "chlorination of a saturated carbon", "heat_of_reaction_kcal_per_mol": -27.1}
{"reaction": "O=C(O)N1CCC([N+](=O)[O-])CC1=O + ClCl (chlorine) -> O=C(O)N1CC(Cl)C([N+](=O)[O-])CC1=O + Cl (hydrogen chloride)", "type": "chlorination of a saturated carbon", "heat_of_reaction_kcal_per_mol": -26.2}
{"reaction": "O=C(O)N1CCC(c2ccccc2)CC1=O + CN (methylamine) -> CNC(=O)N1CCC(c2ccccc2)CC1=O + O (water)", "type": "condensation of the acid with methylamine", "heat_of_reaction_kcal_per_mol": -7.1}
{"reaction": "O=C(O)N1CCC(c2ccccc2)CC1=O + O[N+](=O)[O-] (nitric acid) -> O=C(O)N1CCC(c2ccc([N+](=O)[O-])cc2)CC1=O + O (water)", "type": "nitration of the aromatic ring with nitric acid", "heat_of_reaction_kcal_per_mol": -29.7}
{"reaction": "O=C(O)N1CCC(c2ccccc2)CC1=O + O[N+](=O)[O-] (nitric acid) -> O=C(O)N1CCC(c2cccc([N+](=O)[O-])c2)CC1=O + O (water)", "type": "nitration of the aromatic ring with nitric acid", "heat_of_reaction_kcal_per_mol": -29.8}
{"reaction": "O=C(O)N1CCC(c2ccccc2)CC1=O + ClCl (chlorine) -> O=C(O)N1CCC(c2ccccc2Cl)CC1=O + Cl (hydrogen chloride)", "type": "chlorination of the aromatic ring", "heat_of_reaction_kcal_per_mol": -29.3}